Computed positions (Å), relaxed molecules. Atoms in the order of the SMILES, hydrogens last

atom,x (Å),y (Å),z (Å)
C1,-0.074,2.201,1.677
N2,-0.814,1.410,0.713
C3,-0.345,0.307,0.286
C4,0.994,-0.252,0.729
O5,2.011,0.620,0.283
C6,3.281,0.172,0.696
C7,-1.129,-0.491,-0.743
C8,-1.463,-1.874,-0.170
C9,-0.274,-0.647,-2.005
C10,-2.428,0.218,-1.104
H11,0.468,2.980,1.144
H12,-0.788,2.685,2.341
H13,0.649,1.641,2.274
H14,1.159,-1.253,0.323
H15,1.021,-0.339,1.824
H16,4.013,0.883,0.325
H17,3.503,-0.820,0.291
H18,3.346,0.125,1.788
H19,-2.033,-2.445,-0.903
H20,-2.068,-1.781,0.733
H21,-0.570,-2.450,0.073
H22,-0.816,-1.238,-2.745
H23,-0.050,0.327,-2.439
H24,0.671,-1.151,-1.803
H25,-2.233,1.205,-1.516
H26,-2.967,-0.376,-1.845
H27,-3.061,0.347,-0.229

Bonds of each atom but hydrogen, with their lengths:
C1: N2 1.450, H11 1.088, H12 1.089, H13 1.092
N2: C1 1.450, C3 1.272
C3: N2 1.272, C4 1.517, C7 1.520
C4: C3 1.517, O5 1.412, H14 1.093, H15 1.099
O5: C4 1.412, C6 1.409
C6: O5 1.409, H16 1.086, H17 1.094, H18 1.095
C7: C3 1.520, C8 1.534, C9 1.532, C10 1.523
C8: C7 1.534, H19 1.090, H20 1.091, H21 1.090
C9: C7 1.532, H22 1.091, H23 1.090, H24 1.090
C10: C7 1.523, H25 1.087, H26 1.092, H27 1.088

Double bond: N2=C3

SMILES: C/N=C(\COC)C(C)(C)C

---

atom,x (Å),y (Å),z (Å)
C1,-0.828,-3.448,-0.903
C2,-0.718,-1.966,-0.643
O3,-1.692,-1.239,-0.578
N4,0.551,-1.490,-0.498
C5,0.796,-0.088,-0.386
C6,1.989,0.354,0.407
C7,0.599,0.555,0.952
C8,0.005,1.914,1.093
C9,-0.248,2.801,-0.094
C10,-1.401,2.153,0.623
H11,0.050,-3.999,-0.571
H12,-1.711,-3.824,-0.395
H13,-0.960,-3.607,-1.972
H14,1.322,-2.102,-0.699
H15,0.538,0.489,-1.263
H16,2.607,-0.411,0.854
H17,2.516,1.225,0.047
H18,0.307,-0.150,1.720
H19,0.301,2.432,1.997
H20,-0.095,3.860,0.040
H21,-0.006,2.436,-1.081
H22,-2.043,2.781,1.222
H23,-1.882,1.321,0.130

Bonds of each atom but hydrogen, with their lengths:
C1: C2 1.509, H11 1.088, H12 1.086, H13 1.089
C2: C1 1.509, O3 1.217, N4 1.363
O3: C2 1.217
N4: C2 1.363, C5 1.428, H14 1.005
C5: N4 1.428, C6 1.499, C7 1.497, H15 1.081
C6: C5 1.499, C7 1.506, H16 1.080, H17 1.080
C7: C5 1.497, C6 1.506, C8 1.490, H18 1.083
C8: C7 1.490, C9 1.503, C10 1.502, H19 1.083
C9: C8 1.503, C10 1.504, H20 1.078, H21 1.080
C10: C8 1.502, C9 1.504, H22 1.080, H23 1.080

Double bond: C2=O3

SMILES: CC(=O)N[C@@H]1C[C@H]1C1CC1

---

atom,x (Å),y (Å),z (Å)
C1,-0.111,1.297,2.265
C2,-1.074,0.390,2.421
C3,-1.591,-0.525,1.346
C4,-1.088,-0.201,-0.024
C5,-0.336,-1.012,-0.769
C6,0.150,-0.666,-2.141
O7,1.563,-0.707,-2.248
C8,2.186,0.323,-1.514
H9,0.382,1.442,1.313
H10,0.212,1.913,3.092
H11,-1.534,0.275,3.396
H12,-2.684,-0.478,1.353
H13,-1.334,-1.557,1.598
H14,-1.360,0.772,-0.424
H15,-0.037,-1.981,-0.381
H16,-0.212,-1.391,-2.869
H17,-0.222,0.325,-2.427
H18,1.993,0.233,-0.442
H19,3.253,0.240,-1.695
H20,1.839,1.307,-1.850

Bonds of each atom but hydrogen, with their lengths:
C1: C2 1.332, H9 1.082, H10 1.081
C2: C1 1.332, C3 1.503, H11 1.084
C3: C2 1.503, C4 1.495, H12 1.094, H13 1.093
C4: C3 1.495, C5 1.334, H14 1.087
C5: C4 1.334, C6 1.496, H15 1.086
C6: C5 1.496, O7 1.418, H16 1.089, H17 1.096
O7: C6 1.418, C8 1.410
C8: O7 1.410, H18 1.093, H19 1.085, H20 1.096

Double bonds: C1=C2, C4=C5

SMILES: C=CC/C=C/COC

---

atom,x (Å),y (Å),z (Å)
C1,-2.087,2.738,-0.694
C2,-1.443,1.834,-1.533
C3,-0.961,0.629,-1.037
C4,-1.123,0.343,0.314
O5,-0.720,-0.862,0.852
C6,0.518,-1.343,0.514
C7,1.624,-0.535,0.295
C8,2.834,-1.160,0.026
C9,2.888,-2.548,-0.006
N10,1.825,-3.327,0.213
C11,0.664,-2.727,0.465
C12,-1.767,1.231,1.163
C13,-2.252,2.430,0.651
H14,-2.459,3.673,-1.087
H15,-1.319,2.063,-2.582
H16,-0.469,-0.081,-1.685
H17,1.540,0.541,0.334
H18,3.726,-0.577,-0.151
H19,3.819,-3.058,-0.214
H20,-0.199,-3.356,0.644
H21,-1.884,0.972,2.206
H22,-2.755,3.125,1.309

Bonds of each atom but hydrogen, with their lengths:
C1: C2 1.391, C13 1.390, H14 1.080
C2: C1 1.391, C3 1.389, H15 1.081
C3: C2 1.389, C4 1.390, H16 1.080
C4: C3 1.390, O5 1.380, C12 1.387
O5: C4 1.380, C6 1.370
C6: O5 1.370, C7 1.387, C11 1.393
C7: C6 1.387, C8 1.388, H17 1.080
C8: C7 1.388, C9 1.389, H18 1.080
C9: C8 1.389, N10 1.336, H19 1.082
N10: C9 1.336, C11 1.331
C11: C6 1.393, N10 1.331, H20 1.083
C12: C4 1.387, C13 1.391, H21 1.081
C13: C1 1.390, C12 1.391, H22 1.081

Aromatic bonds: C1:C2, C1:C13, C2:C3, C3:C4, C4:C12, C6:C7, C6:C11, C7:C8, C8:C9, C9:N10, N10:C11, C12:C13

SMILES: c1ccc(Oc2cccnc2)cc1